Tautomers (calculated, gas phase, 298.15 K, from a machine-learned potential, ±0.02 eV)

tautomer A,tautomer B,ΔH (A to B) (eV),ΔG (A to B) (eV)
CS(=O)(=O)C1CCCCC1=CO,CS(=O)(=O)C1CCCCC1C=O,-0.237,-0.258
CS(=O)(=O)C1CCCCC1=[N+]([O-])O,CS(=O)(=O)C1CCCCC1[N+](=O)[O-],-0.400,-0.398
CSC1CCCCC1=C(O)O,CSC1CCCCC1C(=O)O,-0.973,-0.984